Calculated positions (Å), relaxed molecules. Atoms in the order of the SMILES, hydrogens last

## CC(=O)C/C(O)=C/C(=O)C[S@](C)=O

Double bonds: C2=O3, C5=C7, C8=O9, S11=O13

atom  x (Å)   y (Å)   z (Å)
C1    -2.626  0.125   0.543
C2    -2.227  0.286   1.982
O3    -2.799  -0.269  2.891
C4    -1.048  1.217   2.295
C5    -0.009  1.246   1.226
O6    0.008   2.350   0.496
C7    0.810   0.186   0.969
C8    1.654   0.194   -0.188
O9    1.791   1.191   -0.918
C10   2.309   -1.099  -0.584
S11   1.159   -2.108  -1.594
C12   1.065   -1.014  -3.011
O13   -0.165  -2.063  -0.929
H14   -1.898  -0.516  0.040
H15   -2.620  1.089   0.034
H16   -3.609  -0.331  0.489
H17   -1.452  2.222   2.417
H18   -0.625  0.893   3.242
H19   0.705   2.211   -0.197
H20   0.719   -0.708  1.565
H21   2.537   -1.722  0.280
H22   3.202   -0.925  -1.181
H23   0.359   -1.480  -3.695
H24   2.047   -0.942  -3.473
H25   0.712   -0.035  -2.700

## C#CCCC(=O)OC(C)=O

Double bonds: C5=O6, C8=O10
Triple bond: C1#C2

atom  x (Å)   y (Å)   z (Å)
C1    -0.212  0.270   -2.692
C2    0.675   -0.130  -1.980
C3    1.728   -0.573  -1.070
C4    1.871   0.367   0.130
C5    0.580   0.545   0.881
O6    0.118   1.590   1.238
O7    0.018   -0.669  1.152
C8    -1.309  -0.769  1.598
C9    -2.302  0.148   0.955
O10   -1.556  -1.628  2.383
H11   -0.981  0.614   -3.338
H12   1.504   -1.580  -0.723
H13   2.677   -0.615  -1.604
H14   2.606   -0.043  0.825
H15   2.201   1.355   -0.179
H16   -2.295  1.103   1.474
H17   -3.281  -0.312  1.039
H18   -2.045  0.330   -0.086

## CC(=O)N/C=C\C(=O)CO

Double bonds: C2=O3, C5=C6, C7=O8

atom  x (Å)   y (Å)   z (Å)
C1    1.408   2.144   2.301
C2    0.929   0.719   2.291
O3    0.961   -0.002  3.263
N4    0.420   0.288   1.076
C5    -0.077  -0.972  0.909
C6    -0.580  -1.437  -0.257
C7    -0.642  -0.632  -1.462
O8    -0.251  0.533   -1.529
C9    -1.219  -1.271  -2.704
O10   -1.221  -0.384  -3.782
H11   0.662   2.755   2.806
H12   1.568   2.538   1.300
H13   2.330   2.197   2.873
H14   0.399   0.891   0.263
H15   -0.035  -1.582  1.799
H16   -0.952  -2.449  -0.296
H17   -0.627  -2.163  -2.936
H18   -2.236  -1.608  -2.476
H19   -0.834  0.435   -3.441

## S/C=C(/c1ccccc1)C1CC1

Double bond: C2=C3
Aromatic bonds: C4:C5, C4:C9, C5:C6, C6:C7, C7:C8, C8:C9

atom  x (Å)   y (Å)   z (Å)
S1    1.815   2.740   1.888
C2    0.679   2.026   0.771
C3    0.384   0.721   0.622
C4    -0.632  0.312   -0.372
C5    -1.504  -0.746  -0.093
C6    -2.483  -1.122  -1.003
C7    -2.605  -0.456  -2.218
C8    -1.736  0.588   -2.514
C9    -0.757  0.965   -1.602
C10   1.017   -0.320  1.482
C11   1.411   -1.644  0.896
C12   2.477   -0.662  1.274
H13   2.319   1.597   2.362
H14   0.165   2.773   0.182
H15   -1.415  -1.271  0.848
H16   -3.153  -1.937  -0.762
H17   -3.362  -0.754  -2.929
H18   -1.810  1.101   -3.463
H19   -0.065  1.757   -1.856
H20   0.681   -0.336  2.513
H21   1.290   -2.525  1.509
H22   1.215   -1.790  -0.156
H23   3.081   -0.874  2.145
H24   2.987   -0.144  0.476

## N#Cc1cc(N)n[nH]1

Triple bond: N1#C2
Aromatic bonds: C3:C4, C3:N8, C4:C5, C5:N7, N7:N8

atom  x (Å)   y (Å)   z (Å)
N1    1.510   2.603   -2.230
C2    1.096   1.769   -1.540
C3    0.604   0.746   -0.689
C4    -0.688  0.387   -0.359
C5    -0.524  -0.697  0.528
N6    -1.519  -1.473  1.104
N7    0.758   -0.982  0.729
N8    1.429   -0.096  -0.027
H9    -1.595  0.836   -0.718
H10   -2.332  -0.949  1.380
H11   -1.169  -2.035  1.864
H12   2.432   -0.110  -0.043

## OCCOCOCC(F)F

atom  x (Å)   y (Å)   z (Å)
O1    0.167   -0.205  -2.834
C2    0.080   1.181   -2.564
C3    -0.160  1.440   -1.099
O4    0.959   0.899   -0.403
C5    0.821   0.944   0.986
O6    -0.216  0.134   1.462
C7    -0.011  -1.234  1.188
C8    -0.995  -2.004  2.026
F9    -0.668  -1.916  3.337
F10   -0.928  -3.315  1.679
H11   0.881   -0.545  -2.289
H12   -0.756  1.563   -3.146
H13   0.989   1.697   -2.883
H14   -0.238  2.514   -0.901
H15   -1.077  0.948   -0.773
H16   0.577   1.952   1.324
H17   1.780   0.617   1.387
H18   -0.188  -1.462  0.135
H19   1.001   -1.548  1.459
H20   -2.021  -1.660  1.908